Computed enthalpies of isomers (gas phase, 298.15 K, ±2 kJ/mol)

C11H15FO3S

isomer: relative enthalpy (kJ/mol)
COC(C[S@](C)=O)(OC)c1ccc(F)cc1: 0.0
COC(Cc1ccc(F)cc1)(OC)[S@](C)=O: 13.5

C6H9BrN2O2

CC(=O)NN1C[C@H](Br)CC1=O: 0.0
OCCCc1noc(CBr)n1: 110.4